**Calculated enthalpies of homolysis of NC(Cl)C(=O)OCO (isolated molecules, 298.15 K, from a machine-learned potential, ±0.02 eV)**

bond,radicals formed,enthalpy of homolysis (eV)
O-H,NC(Cl)C(=O)OC[O] + [H],4.665
N-H,[NH]C(Cl)C(=O)OCO + [H],4.620
C-O,[CH2]OC(=O)C(N)Cl + [OH],4.375
C-O,NC(Cl)[C]=O + [O]CO,4.346
C-H,NC(Cl)C(=O)O[CH]O + [H],4.318
C-O,NC(Cl)C([O])=O + [CH2]O,4.164
C-C,N[CH]Cl + O=[C]OCO,3.796
C-H,N[C](Cl)C(=O)OCO + [H],3.636
C-N,[NH2] + O=C([CH]Cl)OCO,3.614
C-Cl,N[CH]C(=O)OCO + [Cl],2.847